## Proton affinities of C#Cc1nc2ccc(OC)cc2cc1N, computed (gas phase, 298.15 K, ±3 kJ/mol)

ion formed: atom; proton affinity (kJ/mol)
C#Cc1[nH+]c2ccc(OC)cc2cc1N: N; 977
C#Cc1nc2ccc(OC)cc2cc1[NH3+]: N; 884
C#Cc1nc2ccc([OH+]C)cc2cc1N: O; 794